Computed conformers (gas phase, atoms numbered as in the SMILES, hydrogens last, from a machine-learned potential, ±0.1 kcal/mol)

**CN[C@@H]1[C@@H](F)[C@]1(NC[C@H]1CCNC[C@H]1OC)N(CN)C(C)=O**

conformer: shape | ΔE (kcal/mol)
1: C1-N2-C3-C4 -79°; C4-C6-N7-C8 160°; C6-N7-C8-C9 -176°; N7-C8-C9-C10 65°; C13-C14-O15-C16 -75°; C8 on C9 equatorial; O15 on C14 axial; hydrogen bond N19-H···N2 2.25 Å | 0.00
2: C1-N2-C3-C4 -77°; C4-C6-N7-C8 162°; C6-N7-C8-C9 -175°; N7-C8-C9-C10 67°; C13-C14-O15-C16 -77°; C8 on C9 equatorial; O15 on C14 axial | 0.55
3: C1-N2-C3-C4 177°; C4-C6-N7-C8 132°; C6-N7-C8-C9 164°; N7-C8-C9-C10 -78°; C13-C14-O15-C16 -69°; C8 on C9 axial; O15 on C14 equatorial | 6.49

**CN[C@@H]1[C@H](F)[C@@]1(NC[C@@H]1CCNC[C@@H]1OC)N(CN)C(C)=O**

1: C1-N2-C3-C4 -80°; C4-C6-N7-C8 -159°; C6-N7-C8-C9 -175°; N7-C8-C9-C10 -158°; C13-C14-O15-C16 78°; C8 on C9 axial; O15 on C14 equatorial; hydrogen bond N7-H···O15 2.09 Å | 0.00
2: C1-N2-C3-C4 169°; C4-C6-N7-C8 76°; C6-N7-C8-C9 152°; N7-C8-C9-C10 39°; C13-C14-O15-C16 79°; C8 on C9 equatorial; O15 on C14 axial; hydrogen bond N7-H···N2 2.23 Å | 1.23
3: C1-N2-C3-C4 168°; C4-C6-N7-C8 73°; C6-N7-C8-C9 89°; N7-C8-C9-C10 175°; C13-C14-O15-C16 87°; C8 on C9 equatorial; O15 on C14 axial; hydrogen bond N7-H···N2 2.21 Å | 2.44
4: C1-N2-C3-C4 148°; C4-C6-N7-C8 75°; C6-N7-C8-C9 174°; N7-C8-C9-C10 -67°; C13-C14-O15-C16 57°; C8 on C9 equatorial; O15 on C14 axial | 3.60
5: C1-N2-C3-C4 165°; C4-C6-N7-C8 76°; C6-N7-C8-C9 177°; N7-C8-C9-C10 -61°; C13-C14-O15-C16 172°; C8 on C9 axial; O15 on C14 equatorial; hydrogen bond N7-H···N2 2.25 Å | 4.46

**CC(=O)[C@@H]1Sc2onc(N(O)/C=N/O)c2C1(C(F)(F)F)C(F)(F)F**

1: C1-C2-C4-S5 60°; N8-C9-N10-O11 -137°; C9-N10-O11-H29 126°; C9-N10-C12-N13 -140°; C12-N13-O14-H31 177°; hydrogen bond O11-H···N13 1.98 Å | 0.00
2: C1-C2-C4-S5 52°; N8-C9-N10-O11 133°; C9-N10-O11-H29 -120°; C9-N10-C12-N13 138°; C12-N13-O14-H31 -178°; hydrogen bond O11-H···N13 2.00 Å | 0.56
3: C1-C2-C4-S5 34°; N8-C9-N10-O11 -130°; C9-N10-O11-H29 123°; C9-N10-C12-N13 -139°; C12-N13-O14-H31 177°; hydrogen bond O11-H···N13 1.98 Å | 1.37
4: C1-C2-C4-S5 47°; N8-C9-N10-O11 21°; C9-N10-O11-H29 -52°; C9-N10-C12-N13 1°; C12-N13-O14-H31 180° | 1.48
5: C1-C2-C4-S5 44°; N8-C9-N10-O11 132°; C9-N10-O11-H29 -120°; C9-N10-C12-N13 138°; C12-N13-O14-H31 -177°; hydrogen bond O11-H···N13 2.00 Å | 1.89

**CC(=O)[C@@H]1Sc2onc(N(O)/C=N\O)c2C1(C(F)(F)F)C(F)(F)F**

1: C1-C2-C4-S5 66°; N8-C9-N10-O11 -153°; C9-N10-O11-H29 -143°; C9-N10-C12-N13 172°; C12-N13-O14-H31 -178°; hydrogen bond O11-H···O14 2.05 Å | 0.00
2: C1-C2-C4-S5 71°; N8-C9-N10-O11 157°; C9-N10-O11-H29 148°; C9-N10-C12-N13 -173°; C12-N13-O14-H31 179°; hydrogen bond O11-H···O14 2.00 Å | 0.29
3: C1-C2-C4-S5 -155°; N8-C9-N10-O11 146°; C9-N10-O11-H29 147°; C9-N10-C12-N13 -175°; C12-N13-O14-H31 179°; hydrogen bond O11-H···O14 2.02 Å | 1.20
4: C1-C2-C4-S5 48°; N8-C9-N10-O11 111°; C9-N10-O11-H29 111°; C9-N10-C12-N13 -62°; C12-N13-O14-H31 -179° | 1.69
5: C1-C2-C4-S5 -157°; N8-C9-N10-O11 99°; C9-N10-O11-H29 115°; C9-N10-C12-N13 -61°; C12-N13-O14-H31 180° | 2.39

**COC(=S)CC(C)=O**

1: C1-O2-C3-S4 -3°; O2-C3-C5-C6 -83°; C3-C5-C6-C7 -170° | 0.00
2: C1-O2-C3-S4 -1°; O2-C3-C5-C6 67°; C3-C5-C6-C7 43° | 0.02
3: C1-O2-C3-S4 3°; O2-C3-C5-C6 79°; C3-C5-C6-C7 180° | 0.02
4: C1-O2-C3-S4 0°; O2-C3-C5-C6 82°; C3-C5-C6-C7 78° | 0.23
5: C1-O2-C3-S4 0°; O2-C3-C5-C6 91°; C3-C5-C6-C7 -36° | 0.31

**C=C(/C=C/N(C)C)c1ccco1**

1: C1-C2-C3-C4 37°; C3-C4-N5-C6 -147°; C1-C2-C8-C9 -172° | 0.00
2: C1-C2-C3-C4 -163°; C3-C4-N5-C6 -149°; C1-C2-C8-C9 -149° | 0.38
3: C1-C2-C3-C4 34°; C3-C4-N5-C6 -146°; C1-C2-C8-C9 22° | 1.37
4: C1-C2-C3-C4 33°; C3-C4-N5-C6 10°; C1-C2-C8-C9 23° | 2.19